Calculated isomers (isolated molecules, 298.15 K, machine-learned potential, ±0.4 kcal/mol):

**C13H24N2O2S3**

isomer,ΔH relative to the lowest isomer listed (kcal/mol)
NS(=O)(=O)[C@H]1CCC[C@H](S[C@@H]2CNC[C@H]3SCC[C@H]32)C1,0.0
NS(=O)(=O)[C@H]1CCC[C@H](S[C@@H]2CNC[C@@H]3SCC[C@H]23)C1,2.3
NS(=O)(=O)[C@H]1CCC[C@H](S[C@@H]2CNC[C@H]3SCC[C@@H]32)C1,7.7

**C6H5NOS**

isomer,ΔH relative to the lowest isomer listed (kcal/mol)
O=Cc1ncccc1S,0.0
S=C=NCc1ccco1,17.9
C=C/C=C(\C#N)C(=O)S,18.5
C=C/C=C(\S)C(=O)C#N,27.7

**C8H13BO3**

isomer,ΔH relative to the lowest isomer listed (kcal/mol)
CC(C)(C)c1ccc(B(O)O)o1,0.0
C=CC[C@H]1CC[C@H](B(O)O)C1=O,5.5
OCC[C@@H]1C=C[C@H](B(O)O)C=C1,19.3
CC(=O)C/C=C(\B(O)O)C1CC1,27.3
C=C(C)C(=C)CO/C=C\B(O)O,38.1
C=C[C@H](O/C=C/C(=C)C)B(O)O,45.1
C=CC(C=C)OC/C=C\B(O)O,50.6
C=C[C@H](O/C=C\C1CC1)B(O)O,56.8